Calculated reaction thermochemistry (isolated molecules, 298.15 K, from a machine-learned potential, ±0.7 kcal/mol)

| reaction | type | ΔH (kcal/mol) |
| --- | --- | --- |
| CN(C)CNS(=O)(=O)CC#N + methane, C -> hydrogen cyanide, C#N + CCS(=O)(=O)NCN(C)C | exchange of groups with methane | 4.9 |
| CN(C)CNS(=O)(=O)CC#N + chlorine, ClCl -> CN(C)C(Cl)NS(=O)(=O)CC#N + hydrogen chloride, Cl | chlorination of a saturated carbon | -31.7 |